A distorted molecule, calculated positions (Å), relaxed positions (Å), forces (eV/Å, ±0.009) and work on the way back, half of force times distance (eV). Atoms in the order of the SMILES, hydrogens last

CC#CCCCc1ccc([N+](=O)[O-])cc1

atom	x (Å)	y (Å)	z (Å)	x0 (Å)	y0 (Å)	z0 (Å)	Fx (eV/Å)	Fy (eV/Å)	Fz (eV/Å)	work (eV)
C1	3.98	2.06	0.92	3.96	2.08	0.93	-2.84	0.84	1.69	0.05
C2	2.44	1.90	1.11	2.52	1.92	1.15	5.47	0.47	-0.46	0.21
C3	1.29	1.78	1.35	1.34	1.79	1.34	-1.69	-0.06	0.02	-0.04
C4	-0.12	1.66	1.55	-0.10	1.63	1.54	-0.65	-1.73	-0.65	0.02
C5	-0.98	2.11	0.37	-0.92	2.11	0.34	3.50	1.70	-1.06	0.12
C6	-0.55	1.45	-0.96	-0.57	1.39	-0.96	0.94	-3.42	2.42	0.09
C7	-0.82	-0.10	-0.89	-0.80	-0.09	-0.88	2.92	1.13	1.32	0.04
C8	0.26	-0.98	-0.54	0.25	-0.97	-0.60	-0.59	1.95	-1.16	0.05
C9	0.05	-2.33	-0.48	0.03	-2.33	-0.47	0.96	0.29	0.64	-0.01
C10	-1.18	-2.83	-0.62	-1.27	-2.81	-0.63	-5.15	1.73	-0.90	0.25
N11	-1.55	-4.18	-0.51	-1.51	-4.25	-0.51	3.02	-6.27	1.49	0.28
O12	-2.69	-4.66	-0.59	-2.66	-4.65	-0.62	0.34	1.80	-0.30	0.02
O13	-0.56	-5.04	-0.25	-0.55	-4.98	-0.29	-2.21	3.06	-0.85	0.10
C14	-2.32	-1.97	-0.86	-2.33	-1.97	-0.91	0.56	-0.56	-0.14	0.00
C15	-2.07	-0.61	-0.97	-2.09	-0.61	-1.03	-1.77	-0.74	-0.90	0.04
H16	4.28	3.09	1.07	4.26	3.12	1.06	-0.23	0.38	0.04	0.01
H17	4.24	1.81	-0.04	4.24	1.77	-0.07	0.56	-0.74	-2.19	0.05
H18	4.56	1.50	1.62	4.52	1.48	1.65	-0.04	-0.67	0.47	0.01
H19	-0.33	0.57	1.72	-0.32	0.58	1.74	0.02	0.72	0.21	0.01
H20	-0.36	2.21	2.42	-0.41	2.18	2.43	-0.59	0.44	1.03	0.01
H21	-0.77	3.21	0.24	-0.76	3.18	0.20	-0.60	-0.86	0.20	0.01
H22	-1.97	1.94	0.62	-1.98	1.97	0.56	-2.17	-0.27	0.15	0.00
H23	0.52	1.55	-1.20	0.48	1.58	-1.20	-0.37	0.47	0.28	0.01
H24	-1.12	1.78	-1.73	-1.17	1.81	-1.77	-1.58	1.35	-2.31	0.11
H25	1.26	-0.55	-0.45	1.24	-0.57	-0.46	-0.28	-0.30	0.14	0.01
H26	0.82	-2.99	-0.22	0.83	-3.02	-0.26	1.26	-0.93	0.20	0.02
H27	-3.35	-2.36	-1.04	-3.32	-2.39	-1.03	1.29	0.16	0.37	0.02
H28	-2.89	0.04	-1.27	-2.91	0.05	-1.25	-0.06	0.04	0.25	0.00

Sum of the work: 1.49 eV. Energy above the relaxed shape: 1.52 eV